## Bond dissociation enthalpies, computed (gas phase, 298.15 K, some bonds left out, machine-learned potential, ±2 kJ/mol)

### CS(=O)(=O)CC(=N)OCN

bond: radicals formed; bond dissociation enthalpy (kJ/mol)
C-S: [CH3] (methyl radical) + N=C(C[S](=O)=O)OCN; 309
C-S: C[S](=O)=O + [CH2]C(=N)OCN; 269
C-C: [CH2]S(C)(=O)=O + N=[C]OCN; 396
C-O: CS(=O)(=O)C[C]=N + NC[O]; 417
C-O: CS(=O)(=O)CC(=N)[O] + [CH2]N; 336
C-N: [CH2]OC(=N)CS(C)(=O)=O + [NH2] (amino radical); 386
C-H: [CH2]S(=O)(=O)CC(=N)OCN + [H] (hydrogen atom); 439
C-H: CS(=O)(=O)[CH]C(=N)OCN + [H] (hydrogen atom); 407
N-H: CS(=O)(=O)CC(=[N])OCN + [H] (hydrogen atom); 420
C-H: CS(=O)(=O)CC(=N)O[CH]N + [H] (hydrogen atom); 412
N-H: CS(=O)(=O)CC(=N)OC[NH] + [H] (hydrogen atom); 440

### CS(=O)(=O)COC(=N)CCl

C-S: [CH3] (methyl radical) + N=C(CCl)OC[S](=O)=O; 296
C-S: C[S](=O)=O + [CH2]OC(=N)CCl; 281
C-O: [CH2]S(C)(=O)=O + N=C([O])CCl; 338
C-O: CS(=O)(=O)C[O] + N=[C]CCl; 420
C-C: CS(=O)(=O)CO[C]=N + [CH2]Cl; 390
C-Cl: [CH2]C(=N)OCS(C)(=O)=O + [Cl] (chlorine atom); 322
C-H: [CH2]S(=O)(=O)COC(=N)CCl + [H] (hydrogen atom); 436
C-H: CS(=O)(=O)[CH]OC(=N)CCl + [H] (hydrogen atom); 414
N-H: CS(=O)(=O)COC(=[N])CCl + [H] (hydrogen atom); 429
C-H: CS(=O)(=O)COC(=N)[CH]Cl + [H] (hydrogen atom); 384

### CS(=O)COC(=N)CB(O)O

C-S: [CH3] (methyl radical) + N=C(CB(O)O)OC[S]=O; 239
C-S: C[S]=O + [CH2]OC(=N)CB(O)O; 234
C-O: [CH2]S(C)=O + N=C([O])CB(O)O; 339
C-C: CS(=O)CO[C]=N + [CH2]B(O)O; 420
C-B: [CH2]C(=N)OCS(C)=O + O[B]O; 446
B-O: CS(=O)COC(=N)C[B]O + [OH] (hydroxyl radical); 625
C-H: [CH2]S(=O)COC(=N)CB(O)O + [H] (hydrogen atom); 429
C-H: CS(=O)[CH]OC(=N)CB(O)O + [H] (hydrogen atom); 414
N-H: CS(=O)COC(=[N])CB(O)O + [H] (hydrogen atom); 419
C-H: CS(=O)COC(=N)[CH]B(O)O + [H] (hydrogen atom); 395
O-H: CS(=O)COC(=N)CB([O])O + [H] (hydrogen atom); 486

### CS(=O)COC(=N)C[N+](=O)[O-]

C-S: [CH3] (methyl radical) + N=C(C[N+](=O)[O-])OC[S]=O; 229
C-S: C[S]=O + [CH2]OC(=N)C[N+](=O)[O-]; 212
C-O: [CH2]S(C)=O + N=C([O])C[N+](=O)[O-]; 327
C-C: CS(=O)CO[C]=N + [CH2][N+](=O)[O-]; 384
C-H: [CH2]S(=O)COC(=N)C[N+](=O)[O-] + [H] (hydrogen atom); 429
C-H: CS(=O)[CH]OC(=N)C[N+](=O)[O-] + [H] (hydrogen atom); 414
N-H: CS(=O)COC(=[N])C[N+](=O)[O-] + [H] (hydrogen atom); 422
C-H: CS(=O)COC(=N)[CH][N+](=O)[O-] + [H] (hydrogen atom); 398
C-N: [CH2]C(=N)OCS(C)=O + O=[N+][O-]; 213

### CS(=O)COC(=N)Cc1ccc(C#N)cc1

C-S: [CH3] (methyl radical) + N#Cc1ccc(CC(=N)OC[S]=O)cc1; 230
C-S: C[S]=O + [CH2]OC(=N)Cc1ccc(C#N)cc1; 212
C-O: [CH2]S(C)=O + N#Cc1ccc(CC(=N)[O])cc1; 326
C-C: CS(=O)CO[C]=N + [CH2]c1ccc(C#N)cc1; 348
C-C: [CH2]C(=N)OCS(C)=O + N#Cc1cc[c]cc1; 409
C-C: CS(=O)COC(=N)Cc1cc[c]cc1 + [C]#N; 560
C-H: [CH2]S(=O)COC(=N)Cc1ccc(C#N)cc1 + [H] (hydrogen atom); 422
C-H: CS(=O)[CH]OC(=N)Cc1ccc(C#N)cc1 + [H] (hydrogen atom); 411
N-H: CS(=O)COC(=[N])Cc1ccc(C#N)cc1 + [H] (hydrogen atom); 417
C-H: CS(=O)COC(=N)[CH]c1ccc(C#N)cc1 + [H] (hydrogen atom); 357
C-H: CS(=O)COC(=N)Cc1[c]cc(C#N)cc1 + [H] (hydrogen atom); 473
C-H: CS(=O)COC(=N)Cc1c[c]c(C#N)cc1 + [H] (hydrogen atom); 479

### CSCC(=N)OCCCO

C-S: [CH3] (methyl radical) + N=C(C[S])OCCCO; 312
C-S: C[S] + [CH2]C(=N)OCCCO; 285
C-C: [CH2]SC + N=[C]OCCCO; 370
C-O: CSC[C]=N + [O]CCCO; 429
C-O: CSCC(=N)[O] + [CH2]CCO; 366
C-C: [CH2]OC(=N)CSC + [CH2]CO; 392
C-C: [CH2]COC(=N)CSC + [CH2]O; 382
C-O: [CH2]CCOC(=N)CSC + [OH] (hydroxyl radical); 411
C-H: [CH2]SCC(=N)OCCCO + [H] (hydrogen atom); 397
C-H: CS[CH]C(=N)OCCCO + [H] (hydrogen atom); 388
N-H: CSCC(=[N])OCCCO + [H] (hydrogen atom); 424
C-H: CSCC(=N)O[CH]CCO + [H] (hydrogen atom); 418
C-H: CSCC(=N)OC[CH]CO + [H] (hydrogen atom); 424
C-H: CSCC(=N)OCC[CH]O + [H] (hydrogen atom); 396
O-H: CSCC(=N)OCCC[O] + [H] (hydrogen atom); 456

### CSCOC(C)=N

C-S: [CH3] (methyl radical) + CC(=N)OC[S]; 304
C-S: C[S] + [CH2]OC(C)=N; 299
C-O: [CH2]SC + CC(=N)[O]; 299
C-O: CSC[O] + C[C]=N; 397
C-C: CSCO[C]=N + [CH3] (methyl radical); 398
C-H: [CH2]SCOC(C)=N + [H] (hydrogen atom); 397
C-H: CS[CH]OC(C)=N + [H] (hydrogen atom); 394
C-H: [CH2]C(=N)OCSC + [H] (hydrogen atom); 403
N-H: CSCOC(C)=[N] + [H] (hydrogen atom); 410

### C[Si](C)(C)CC(=N)OCC=O

C-Si: [CH3] (methyl radical) + C[Si](C)CC(=N)OCC=O; 390
C-Si: C[Si](C)C + [CH2]C(=N)OCC=O; 367
C-C: [CH2][Si](C)(C)C + N=[C]OCC=O; 403
C-O: C[Si](C)(C)C[C]=N + [O]CC=O; 413
C-O: C[Si](C)(C)CC(=N)[O] + [CH2]C=O; 295
C-C: [CH2]OC(=N)C[Si](C)(C)C + [CH]=O (formyl radical); 341
C-H: [CH2][Si](C)(C)CC(=N)OCC=O + [H] (hydrogen atom); 420
C-H: C[Si](C)(C)[CH]C(=N)OCC=O + [H] (hydrogen atom); 403
N-H: C[Si](C)(C)CC(=[N])OCC=O + [H] (hydrogen atom); 414
C-H: C[Si](C)(C)CC(=N)O[CH]C=O + [H] (hydrogen atom); 365
C-H: C[Si](C)(C)CC(=N)OC[C]=O + [H] (hydrogen atom); 370